Reaction thermochemistry, calculated (gas phase, 298.15 K, from a machine-learned potential, ±0.7 kcal/mol)

reaction	reaction enthalpy (kcal/mol)
CC(C)(C)c1cc(NC(=O)CCl)no1 + Cl (hydrogen chloride) = CC(=O)Nc1cc(C(C)(C)C)on1 + ClCl (chlorine)	26.1
CC(=O)Nc1noc(C(C)(C)C)c1[N+](=O)[O-] + O (water) = CC(=O)Nc1cc(C(C)(C)C)on1 + O[N+](=O)[O-] (nitric acid)	21.7
CC(=O)Nc1noc(C(C)(C)C)c1Cl + Cl (hydrogen chloride) = CC(=O)Nc1cc(C(C)(C)C)on1 + ClCl (chlorine)	22.1
CC(=O)O (acetic acid) + CC(C)(C)c1cc(N)no1 = CC(=O)Nc1cc(C(C)(C)C)on1 + O (water)	-2.1
CC(C)c1cc(NC(=O)CCl)no1 + Cl (hydrogen chloride) = CC(=O)Nc1cc(C(C)C)on1 + ClCl (chlorine)	26.1
CC(=O)Nc1noc(C(C)C)c1[N+](=O)[O-] + O (water) = CC(=O)Nc1cc(C(C)C)on1 + O[N+](=O)[O-] (nitric acid)	24.3
CC(=O)O (acetic acid) + CC(C)c1cc(N)no1 = CC(=O)Nc1cc(C(C)C)on1 + O (water)	-2.4
CC(=O)Nc1noc(C(C)C)c1Cl + Cl (hydrogen chloride) = CC(=O)Nc1cc(C(C)C)on1 + ClCl (chlorine)	23.2
CC(=O)Nc1onc(C)c1[N+](=O)[O-] + O (water) = CC(=O)Nc1cc(C)no1 + O[N+](=O)[O-] (nitric acid)	27.0
CC (ethane) + Cc1cc(NC=O)on1 = CC(=O)Nc1cc(C)no1 + C (methane)	-11.2
CC(=O)Nc1onc(C)c1Cl + Cl (hydrogen chloride) = CC(=O)Nc1cc(C)no1 + ClCl (chlorine)	22.8
CC (ethane) + Cc1cc(NC=O)no1 = CC(=O)Nc1cc(C)on1 + C (methane)	-9.1
CC(=O)O (acetic acid) + Cc1cc(N)no1 = CC(=O)Nc1cc(C)on1 + O (water)	-2.0
Cc1cc(NC(=O)CCl)no1 + Cl (hydrogen chloride) = CC(=O)Nc1cc(C)on1 + ClCl (chlorine)	26.1
CC(=O)Nc1noc(C)c1[N+](=O)[O-] + O (water) = CC(=O)Nc1cc(C)on1 + O[N+](=O)[O-] (nitric acid)	24.5
CC(=O)Nc1onc(C2CC2)c1[N+](=O)[O-] + O (water) = CC(=O)Nc1cc(C2CC2)no1 + O[N+](=O)[O-] (nitric acid)	26.1
CCCc1cc(NC(C)=O)on1 = CC(=O)Nc1cc(C2CC2)no1 + [H][H] (hydrogen)	35.9
CC (ethane) + O=CNc1cc(C2CC2)no1 = CC(=O)Nc1cc(C2CC2)no1 + C (methane)	-9.9
O=C(CCl)Nc1cc(C2CC2)no1 + Cl (hydrogen chloride) = CC(=O)Nc1cc(C2CC2)no1 + ClCl (chlorine)	26.0
CC(=O)Nc1cc(C(O)O)on1 = CC(=O)Nc1cc(C=O)on1 + O (water)	5.7
COC(O)c1cc(NC(C)=O)no1 = CC(=O)Nc1cc(C=O)on1 + CO (methanol)	10.6
CC(=O)Nc1noc(C=O)c1[N+](=O)[O-] + O (water) = CC(=O)Nc1cc(C=O)on1 + O[N+](=O)[O-] (nitric acid)	18.6
CC(=O)Nc1noc(C=O)c1Cl + Cl (hydrogen chloride) = CC(=O)Nc1cc(C=O)on1 + ClCl (chlorine)	21.3
CC(=O)Nc1onc(CO)c1[N+](=O)[O-] + O (water) = CC(=O)Nc1cc(CO)no1 + O[N+](=O)[O-] (nitric acid)	27.6
CC(=O)Nc1onc(CO)c1Cl + Cl (hydrogen chloride) = CC(=O)Nc1cc(CO)no1 + ClCl (chlorine)	21.6
CC (ethane) + O=CNc1cc(CO)no1 = CC(=O)Nc1cc(CO)no1 + C (methane)	-9.5
CC(=O)Nc1cc(C=O)no1 + [H][H] (hydrogen) = CC(=O)Nc1cc(CO)no1	-18.0
CC(=O)Nc1cc(C=O)on1 + [H][H] (hydrogen) = CC(=O)Nc1cc(CO)on1	-18.5
CC(=O)Nc1noc(CO)c1Cl + Cl (hydrogen chloride) = CC(=O)Nc1cc(CO)on1 + ClCl (chlorine)	22.7
CC(=O)Nc1cc(C(O)Cl)on1 + Cl (hydrogen chloride) = CC(=O)Nc1cc(CO)on1 + ClCl (chlorine)	30.5
O=C(CCl)Nc1cc(CO)on1 + Cl (hydrogen chloride) = CC(=O)Nc1cc(CO)on1 + ClCl (chlorine)	26.0